Distorted molecules: calculated positions (bohr) and forces (hartree/bohr, ±0.00018); atoms in the order of the SMILES, hydrogens last

**Cl[C@@H]1CCN1**

Energy above the relaxed shape: 0.0464 hartree

| atom | x (bohr) | y (bohr) | z (bohr) | Fx (hartree/bohr) | Fy (hartree/bohr) | Fz (hartree/bohr) |
| --- | --- | --- | --- | --- | --- | --- |
| Cl1 | 0.302 | 3.391 | 2.684 | 0.0065 | -0.0011 | 0.0047 |
| C2 | 0.906 | 0.023 | 1.702 | -0.1289 | 0.0767 | -0.1296 |
| C3 | 1.492 | 0.089 | -1.171 | 0.0786 | -0.0365 | 0.0309 |
| C4 | -1.126 | -0.375 | -1.879 | -0.0409 | -0.0231 | 0.0733 |
| N5 | -1.517 | -1.072 | 0.948 | 0.0058 | -0.0189 | 0.0149 |
| H6 | 1.873 | -0.620 | 3.072 | 0.0725 | -0.0533 | 0.0945 |
| H7 | 2.789 | -1.641 | -1.315 | -0.0183 | 0.0240 | -0.0156 |
| H8 | 2.431 | 1.757 | -1.757 | 0.0092 | 0.0119 | -0.0100 |
| H9 | -2.353 | 1.174 | -2.010 | -0.0075 | 0.0278 | -0.0254 |
| H10 | -1.656 | -2.002 | -2.911 | -0.0002 | -0.0078 | -0.0219 |
| H11 | -3.165 | -0.725 | 1.970 | 0.0230 | 0.0005 | -0.0158 |

**C=C/C=C(/CN)C(=O)c1ccc(F)cc1**

Energy above the relaxed shape: 0.3817 hartree

| atom | x (bohr) | y (bohr) | z (bohr) | Fx (hartree/bohr) | Fy (hartree/bohr) | Fz (hartree/bohr) |
| --- | --- | --- | --- | --- | --- | --- |
| C1 | 3.857 | -1.710 | -4.712 | 0.1648 | -0.1251 | -0.1729 |
| C2 | 2.369 | -0.641 | -3.419 | -0.1522 | 0.1256 | 0.1902 |
| C3 | 3.303 | 0.531 | -1.124 | -0.0538 | 0.0553 | 0.0372 |
| C4 | 2.295 | 2.147 | 0.755 | -0.2922 | -0.2902 | -0.3969 |
| C5 | 3.495 | 3.176 | 2.249 | 0.2467 | 0.1569 | 0.3983 |
| N6 | 3.892 | 5.728 | 2.257 | -0.0686 | 0.1560 | -0.0936 |
| C7 | -0.749 | 2.253 | 0.726 | 0.0621 | 0.0428 | -0.0007 |
| O8 | -1.791 | 4.329 | 0.732 | 0.0087 | -0.0177 | 0.0019 |
| C9 | -2.176 | -0.103 | 0.778 | 0.0404 | 0.0395 | -0.0072 |
| C10 | -1.230 | -2.449 | 0.993 | 0.0121 | -0.1070 | 0.0267 |
| C11 | -2.551 | -4.727 | 1.230 | -0.1165 | 0.0734 | -0.0144 |
| C12 | -5.564 | -4.072 | 0.976 | 0.0979 | 0.0271 | 0.0091 |
| F13 | -7.064 | -5.889 | 1.196 | -0.0466 | -0.0855 | 0.0068 |
| C14 | -6.649 | -1.783 | 0.787 | 0.0709 | 0.0454 | -0.0012 |
| C15 | -4.538 | 0.354 | 0.671 | -0.1514 | -0.1401 | 0.0100 |
| H16 | 2.899 | -2.407 | -6.270 | -0.0046 | -0.0251 | -0.0415 |
| H17 | 5.964 | -2.082 | -4.912 | -0.0309 | 0.0147 | 0.0230 |
| H18 | 0.321 | -0.514 | -3.658 | 0.0075 | -0.0056 | -0.0119 |
| H19 | 5.216 | 0.502 | -1.146 | 0.0642 | -0.0024 | 0.0083 |
| H20 | 5.439 | 2.748 | 2.572 | 0.0184 | -0.0391 | -0.0053 |
| H21 | 2.605 | 2.728 | 4.304 | 0.0174 | 0.0111 | -0.0282 |
| H22 | 4.696 | 6.326 | 0.265 | -0.0208 | -0.0258 | 0.0662 |
| H23 | 1.837 | 6.513 | 1.787 | 0.0682 | -0.0144 | 0.0225 |
| H24 | 0.680 | -2.569 | 1.288 | 0.0478 | -0.0037 | 0.0035 |
| H25 | -2.455 | -6.677 | 1.857 | 0.0248 | 0.0059 | -0.0062 |
| H26 | -8.754 | -1.594 | 0.787 | 0.0269 | 0.0063 | -0.0021 |
| H27 | -5.576 | 1.756 | 0.216 | -0.0413 | 0.1217 | -0.0218 |

**C=CN[C@@H](C=C)C(N)=O**

Energy above the relaxed shape: 0.1446 hartree

| atom | x (bohr) | y (bohr) | z (bohr) | Fx (hartree/bohr) | Fy (hartree/bohr) | Fz (hartree/bohr) |
| --- | --- | --- | --- | --- | --- | --- |
| C1 | 3.369 | 0.829 | 3.626 | 0.0648 | -0.0394 | 0.0192 |
| C2 | 1.914 | 2.742 | 3.169 | -0.0944 | -0.0528 | -0.0658 |
| N3 | -0.462 | 2.218 | 1.386 | 0.0315 | 0.2401 | 0.1820 |
| C4 | -0.286 | 0.606 | -0.301 | 0.0304 | -0.1479 | -0.1954 |
| C5 | -1.163 | -2.022 | 0.348 | -0.0786 | 0.0479 | 0.0328 |
| C6 | -0.121 | -4.183 | -0.140 | 0.0164 | -0.0640 | 0.0156 |
| C7 | -1.766 | 1.521 | -2.752 | -0.0018 | 0.1314 | 0.0342 |
| N8 | -2.309 | 0.011 | -4.625 | 0.0590 | -0.1309 | 0.0846 |
| O9 | -2.177 | 3.962 | -2.815 | 0.0090 | -0.0913 | -0.0072 |
| H10 | 4.765 | 1.203 | 5.208 | -0.0127 | -0.0140 | -0.0245 |
| H11 | 3.461 | -1.019 | 2.509 | -0.0039 | 0.0328 | 0.0213 |
| H12 | 1.695 | 4.275 | 4.335 | -0.0037 | 0.0379 | 0.0186 |
| H13 | -1.063 | 4.304 | 0.920 | 0.0148 | -0.0856 | -0.0049 |
| H14 | 1.674 | 0.071 | -1.257 | -0.0171 | 0.0219 | 0.0160 |
| H15 | -3.194 | -1.811 | 1.334 | 0.0487 | -0.0154 | -0.0149 |
| H16 | -0.841 | -5.906 | 0.829 | -0.0024 | 0.0133 | -0.0162 |
| H17 | 1.671 | -4.569 | -1.075 | -0.0012 | 0.0131 | 0.0000 |
| H18 | -3.370 | 0.257 | -5.940 | -0.0756 | 0.0469 | -0.0948 |
| H19 | -2.469 | -2.023 | -4.223 | 0.0167 | 0.0561 | -0.0005 |